Geometry, calculated (isolated molecules, Å, at the energy minimum)

**C=C[C@@H](C[C@@H](C=C)P(C)C)SC, C10H19PS**

31
C=C[C@@H](C[C@@H](C=C)P(C)C)SC
C 1.7775 -2.2710 2.3641
C 0.5531 -2.5134 1.8941
C -0.1695 -1.6993 0.8651
C 0.4857 -0.3611 0.5382
C -0.3362 0.4983 -0.4245
C -1.6620 0.8565 0.1582
C -2.8344 0.6978 -0.4582
P 0.6889 1.9599 -0.9682
C -0.4698 2.7461 -2.1520
C 0.4898 3.1158 0.4489
S -0.4648 -2.7342 -0.6119
C 1.2217 -2.9477 -1.2049
H 2.2260 -2.9274 3.0955
H 2.3599 -1.4185 2.0439
H 0.0157 -3.3884 2.2409
H -1.1888 -1.5192 1.2168
H 1.4814 -0.5221 0.1206
H 0.6276 0.1806 1.4791
H -0.4984 -0.0726 -1.3445
H -1.6478 1.2793 1.1589
H -3.7619 0.9894 0.0135
H -2.8908 0.2640 -1.4484
H -1.4601 2.8979 -1.7211
H -0.5605 2.1209 -3.0399
H -0.0595 3.7078 -2.4589
H 0.9989 4.0472 0.2024
H -0.5544 3.3368 0.6690
H 0.9670 2.7047 1.3382
H 1.1797 -3.7022 -1.9867
H 1.8679 -3.2999 -0.4026
H 1.6183 -2.0259 -1.6255

Rotational constants (GHz): 1.006, 0.409, 0.378

**C=C[C@H](C[C@@H](C=C)P(C)C)[N+](=O)[O-], C9H16NO2P**

29
C=C[C@H](C[C@@H](C=C)P(C)C)[N+](=O)[O-]
C -1.3579 2.8277 -0.1603
C -0.3401 2.3635 0.5609
C 0.9061 1.8239 -0.0628
C 1.1899 0.3715 0.3183
C 0.1256 -0.5765 -0.2402
C 0.0965 -0.5363 -1.7361
C -0.9974 -0.3239 -2.4683
P 0.4884 -2.3222 0.3122
C 0.1748 -2.1423 2.1153
C -1.1046 -3.0986 -0.1642
N 2.0817 2.6465 0.4075
O 2.2624 2.7181 1.6137
O 2.7823 3.1687 -0.4436
H -1.3160 2.8483 -1.2410
H -2.2571 3.1928 0.3137
H -0.3805 2.3426 1.6429
H 0.8917 1.9539 -1.1410
H 1.2349 0.3085 1.4056
H 2.1712 0.0872 -0.0704
H -0.8583 -0.2943 0.1486
H 1.0464 -0.7085 -2.2342
H -0.9587 -0.3221 -3.5480
H -1.9583 -0.1492 -2.0012
H -0.7447 -1.5889 2.3163
H 0.0852 -3.1388 2.5474
H 1.0098 -1.6456 2.6056
H -1.9588 -2.5579 0.2482
H -1.1235 -4.1240 0.2037
H -1.1908 -3.1243 -1.2488

Rotational constants (GHz): 1.005, 0.406, 0.356

**C=C[C@H](C[C@@H](C=C)P(C)C)c1ccc(F)cc1, C15H20FP**

37
C=C[C@H](C[C@@H](C=C)P(C)C)c1ccc(F)cc1
C -1.1327 1.5900 2.1638
C -0.9700 1.4043 0.8551
C -1.0066 0.0634 0.1780
C 0.3538 -0.2697 -0.4582
C 1.4719 -0.4397 0.5753
C 1.2231 -1.6370 1.4365
C 1.1694 -1.6206 2.7689
P 3.1133 -0.6365 -0.2850
C 4.2200 -0.4892 1.1724
C 3.3102 1.0723 -0.9384
C -2.1112 0.0056 -0.8537
C -3.1621 -0.8977 -0.7100
C -4.1862 -0.9736 -1.6487
C -4.1435 -0.1245 -2.7370
F -5.1276 -0.1857 -3.6507
C -3.1203 0.7885 -2.9178
C -2.1063 0.8449 -1.9697
H -1.0998 2.5775 2.6013
H -1.3077 0.7532 2.8281
H -0.7940 2.2623 0.2125
H -1.2190 -0.6907 0.9392
H 0.2569 -1.1912 -1.0382
H 0.6139 0.5203 -1.1667
H 1.5281 0.4523 1.2078
H 1.0866 -2.5778 0.9100
H 1.2987 -0.6994 3.3227
H 0.9983 -2.5247 3.3358
H 3.9750 0.3851 1.7788
H 4.1379 -1.3811 1.7901
H 5.2504 -0.4047 0.8287
H 3.0740 1.8242 -0.1827
H 2.6768 1.2271 -1.8099
H 4.3443 1.2059 -1.2552
H -3.1828 -1.5538 0.1502
H -5.0028 -1.6721 -1.5432
H -3.1257 1.4344 -3.7831
H -1.3041 1.5581 -2.1069

Rotational constants (GHz): 0.782, 0.187, 0.174

**C=C[C@H](C[C@@H](C=C)P(C)C)c1ccncc1, C14H20NP**

36
C=C[C@H](C[C@@H](C=C)P(C)C)c1ccncc1
C 2.9207 -0.0433 -0.3245
C 1.7293 -0.3904 -0.8075
C 0.5488 0.5362 -0.8821
C -0.6280 0.0096 -0.0417
C -0.3006 -0.0978 1.4501
C 0.0329 1.2412 2.0278
C 1.1366 1.5166 2.7234
P -1.7584 -0.8005 2.3761
C -1.7793 -2.5012 1.6745
C -0.9245 -1.1805 3.9668
C 0.1102 0.7435 -2.3125
C 0.0677 2.0141 -2.8758
C -0.3561 2.1662 -4.1914
N -0.7341 1.1530 -4.9725
C -0.6921 -0.0660 -4.4267
C -0.2855 -0.3190 -3.1237
H 3.1000 0.9555 0.0520
H 3.7420 -0.7446 -0.2933
H 1.5751 -1.4012 -1.1735
H 0.8545 1.5044 -0.4792
H -0.9245 -0.9674 -0.4301
H -1.4846 0.6757 -0.1787
H 0.5500 -0.7727 1.5922
H -0.7037 2.0238 1.8664
H 1.8895 0.7590 2.8992
H 1.3130 2.5015 3.1317
H -2.2254 -2.5043 0.6818
H -0.7775 -2.9328 1.6230
H -2.3981 -3.1287 2.3159
H -0.6398 -0.2541 4.4621
H -0.0323 -1.7922 3.8185
H -1.6173 -1.7157 4.6153
H 0.3630 2.8809 -2.2997
H -0.3922 3.1508 -4.6399
H -1.0000 -0.8827 -5.0672
H -0.2792 -1.3367 -2.7569

Rotational constants (GHz): 0.812, 0.242, 0.219

**C=C[C@@H](C[C@@H](C=C)C(C)(C)C)S(C)(=O)=O, C12H22O2S**

37
C=C[C@@H](C[C@@H](C=C)C(C)(C)C)S(C)(=O)=O
C -1.9485 -2.7690 -2.0075
C -2.0928 -1.7077 -1.2152
C -1.0509 -1.2627 -0.2371
C -0.5981 0.1807 -0.5103
C 0.7947 0.5159 0.0495
C 1.8228 -0.2426 -0.7381
C 2.5613 -1.2373 -0.2455
C 1.0642 2.0447 0.0878
C 0.8396 2.7018 -1.2738
C 0.1415 2.6937 1.1211
C 2.5089 2.2820 0.5276
S -1.7220 -1.3462 1.4298
C -2.2031 -3.0361 1.6162
O -0.6641 -1.0921 2.3683
O -2.9085 -0.5373 1.4674
H -2.7101 -3.0412 -2.7234
H -1.0587 -3.3841 -1.9660
H -2.9863 -1.0962 -1.2684
H -0.1955 -1.9420 -0.2506
H -1.3577 0.8606 -0.1226
H -0.5883 0.3052 -1.5952
H 0.8420 0.1668 1.0827
H 1.9371 0.0281 -1.7842
H 2.4710 -1.5359 0.7917
H 3.2777 -1.7665 -0.8580
H 1.4676 2.2568 -2.0469
H -0.2007 2.6256 -1.5911
H 1.0889 3.7621 -1.2182
H 0.2587 2.2190 2.0961
H -0.9091 2.6271 0.8408
H 0.3862 3.7517 1.2251
H 2.7119 1.7813 1.4759
H 2.6890 3.3494 0.6612
H 3.2199 1.9057 -0.2072
H -1.3331 -3.6718 1.4739
H -2.5669 -3.1170 2.6378
H -2.9885 -3.2725 0.9062

Rotational constants (GHz): 0.785, 0.353, 0.323

**C=C[C@H](C[C@@H](C=C)S(C)(=O)=O)C(F)F, C9H14F2O2S**

28
C=C[C@H](C[C@@H](C=C)S(C)(=O)=O)C(F)F
C 2.8146 -1.1249 -0.0562
C 2.3150 0.0826 -0.3144
C 1.4382 0.8466 0.6335
C 0.0821 1.1854 0.0070
C -0.7306 -0.0854 -0.2556
C -1.1425 -0.7763 1.0044
C -0.8349 -2.0423 1.2844
S -2.1769 0.3985 -1.2066
C -2.9586 -1.1348 -1.6031
O -1.7163 0.9866 -2.4315
O -3.0518 1.1365 -0.3407
C 2.1460 2.1101 1.0787
F 2.3332 2.9498 0.0250
F 1.3901 2.7789 1.9891
H 2.6084 -1.6287 0.8796
H 3.4423 -1.6372 -0.7709
H 2.5305 0.5675 -1.2606
H 1.2892 0.2512 1.5377
H 0.2346 1.7179 -0.9317
H -0.4821 1.8393 0.6723
H -0.1728 -0.7647 -0.9044
H -1.7105 -0.1767 1.7066
H -1.1396 -2.5004 2.2141
H -0.2652 -2.6480 0.5912
H -3.2725 -1.6286 -0.6891
H -3.8196 -0.8678 -2.2113
H -2.2695 -1.7503 -2.1749
H 3.1191 1.9150 1.5274

Rotational constants (GHz): 0.857, 0.375, 0.332